**Conformers, computed (isolated molecules, atoms numbered as in the SMILES, hydrogens last, ±0.1 kcal/mol)**

**N#CC/C=C\[C@H](O)B(O)O**

conformer: shape | relative energy (kcal/mol)
1: C2-C3-C4-C5 -63°; C4-C5-C6-O7 -128°; C5-C6-O7-H16 -112°; C5-C6-B8-O9 104°; C6-B8-O9-H17 180°; hydrogen bond O7-H···O9 2.10 Å; hydrogen bond O10-H···N1 2.04 Å | 0.00
2: C2-C3-C4-C5 -66°; C4-C5-C6-O7 -131°; C5-C6-O7-H16 52°; C5-C6-B8-O9 107°; C6-B8-O9-H17 4°; hydrogen bond O9-H···O7 2.09 Å; hydrogen bond O10-H···N1 2.14 Å | 1.18
3: C2-C3-C4-C5 51°; C4-C5-C6-O7 -106°; C5-C6-O7-H16 74°; C5-C6-B8-O9 -49°; C6-B8-O9-H17 3°; hydrogen bond O10-H···O7 2.12 Å | 2.80
4: C2-C3-C4-C5 -61°; C4-C5-C6-O7 -131°; C5-C6-O7-H16 171°; C5-C6-B8-O9 -82°; C6-B8-O9-H17 -2°; hydrogen bond O9-H···N1 2.08 Å; hydrogen bond O10-H···O7 2.21 Å | 2.88
5: C2-C3-C4-C5 142°; C4-C5-C6-O7 -152°; C5-C6-O7-H16 -114°; C5-C6-B8-O9 -69°; C6-B8-O9-H17 179°; hydrogen bond O7-H···O10 2.16 Å | 6.13

**N#CC/C=C\[C@H](O)C=O**

1: C2-C3-C4-C5 -68°; C4-C5-C6-O7 -137°; C5-C6-O7-H15 -123°; C5-C6-C8-O9 120°; hydrogen bond O7-H···O9 2.02 Å | 0.00
2: C2-C3-C4-C5 155°; C4-C5-C6-O7 40°; C5-C6-O7-H15 -131°; C5-C6-C8-O9 125°; hydrogen bond O7-H···O9 2.04 Å | 1.26
3: C2-C3-C4-C5 136°; C4-C5-C6-O7 -138°; C5-C6-O7-H15 -123°; C5-C6-C8-O9 122°; hydrogen bond O7-H···O9 2.04 Å | 1.29